# Bond lengths and angles, computed (isolated molecules, atoms numbered as in the SMILES, hydrogens last)

## N#CC/C=C/C=C\C=C/Cc1ccccc1

bond	length (Å)
N1#C2	1.156
C2-C3	1.462
C3-C4	1.503
C4=C5	1.339
C5-C6	1.450
C6=C7	1.351
C7-C8	1.450
C8=C9	1.345
C9-C10	1.499
C10-C11	1.512
C11:C12	1.396
C12:C13	1.389
C13:C14	1.392
C14:C15	1.389
C15:C16	1.392
C16:C11	1.392
C3-H17	1.092
C3-H18	1.092
C4-H19	1.084
C5-H20	1.083
C6-H21	1.084
C7-H22	1.082
C8-H23	1.082
C9-H24	1.084
C10-H25	1.092
C10-H26	1.090
C12-H27	1.083
C13-H28	1.081
C14-H29	1.081
C15-H30	1.081
C16-H31	1.082

angle	value (degrees)
N1-C2-C3	178.8
C2-C3-C4	113.2
C3-C4-C5	125.2
C4-C5-C6	122.5
C5-C6-C7	126.0
C6-C7-C8	125.7
C7-C8-C9	125.5
C8-C9-C10	127.0
C9-C10-C11	112.0
C10-C11-C12	120.2
C10-C11-C16	121.1
C12-C11-C16	118.8
C11-C12-C13	120.7
C12-C13-C14	120.2

## N#CC/C=C/C=C/C=C\O

bond	length (Å)
N1#C2	1.156
C2-C3	1.462
C3-C4	1.503
C4=C5	1.339
C5-C6	1.446
C6=C7	1.348
C7-C8	1.443
C8=C9	1.343
C9-O10	1.355
C3-H11	1.092
C3-H12	1.092
C4-H13	1.084
C5-H14	1.085
C6-H15	1.085
C7-H16	1.087
C8-H17	1.081
C9-H18	1.079
O10-H19	0.960

angle	value (degrees)
N1-C2-C3	178.8
C2-C3-C4	113.2
C3-C4-C5	125.2
C4-C5-C6	123.6
C5-C6-C7	123.1
C6-C7-C8	124.1
C7-C8-C9	125.5
C8-C9-O10	127.0

## N#CC/C=C/C=C\C=C/O

bond	length (Å)
N1#C2	1.156
C2-C3	1.462
C3-C4	1.503
C4=C5	1.339
C5-C6	1.448
C6=C7	1.351
C7-C8	1.446
C8=C9	1.344
C9-O10	1.355
C3-H11	1.092
C3-H12	1.092
C4-H13	1.084
C5-H14	1.083
C6-H15	1.083
C7-H16	1.085
C8-H17	1.079
C9-H18	1.079
O10-H19	0.960

angle	value (degrees)
N1-C2-C3	178.7
C2-C3-C4	113.1
C3-C4-C5	125.1
C4-C5-C6	122.8
C5-C6-C7	125.4
C6-C7-C8	126.4
C7-C8-C9	124.8
C8-C9-O10	127.2